## Calculated enthalpies of isomers (gas phase, 298.15 K)

### C12H12F2N2 (±0.7 kcal/mol)

isomer: enthalpy above the lowest of these (kcal/mol)
- Cc1cc(F)c(F)c2ncnc(C(C)C)c12: 0.0
- CN(/C=C/c1ccc(C#N)cc1)CC(F)F: 12.9

### C13H13NO (±0.2 kcal/mol)

- C=CO[C@H](C#CC)/C=C/c1ccncc1: 0.0
- C=CO[C@H](C#CC)/C=C\c1ccncc1: 1.0

### C16H25N5O (±0.3 kcal/mol)

- C(=N/[C@H]1CCCCN1)/Oc1nncnc1CC1CCCCC1: 0.0
- C(=N\[C@H]1CCCCN1)/Oc1nncnc1CC1CCCCC1: 6.4

### C5H5F5O (±0.5 kcal/mol)

- FC(F)/C=C/COC(F)(F)F: 0.0
- FC(F)[C@H]1C[C@@H]1OC(F)(F)F: 5.1

### C4H6F2Si (±0.3 kcal/mol)

- FC(F)C=C=C[SiH3]: 0.0
- FC(F)C#CC[SiH3]: 5.8

### C9H8N2O2S (±0.2 kcal/mol)

- C#CO/N=C/[C@]1(O)Cc2ncsc2C1: 0.0
- C#CO/N=C\[C@]1(O)Cc2ncsc2C1: 1.6

### C11H10FNO3S (±0.7 kcal/mol)

- COc1ccc(S(=O)(=O)c2cccc(F)c2)[nH]1: 0.0
- C=C[C@H](O)S(=O)(=O)c1c(F)ccc(C#N)c1C: 8.5

### C7H4N6 (±0.6 kcal/mol)

- c1nc2nc3cnnnc3cc2[nH]1: 0.0
- c1cc2c(cn1)nnc1n[nH]nc12: 9.7
- C#C[C@H](N)n1nnnc1C#CC#N: 90.1